Isomers (computed, gas phase, 298.15 K)

C7H10N2O2 (±0.2 kcal/mol):

| isomer | relative enthalpy (kcal/mol) |
| --- | --- |
| CC(=O)N/C=C\C=C/C(N)=O | 3.0 |
| CC(=O)N/C=C/C=C\C(N)=O | 0.2 |
| CC(=O)N/C=C/C=C/C(N)=O | 0.1 |
| CC(=O)N/C=C\C=C\C(N)=O | 0.0 |

C14H20O (±0.7 kcal/mol):

| isomer | relative enthalpy (kcal/mol) |
| --- | --- |
| CC(C)(C)COc1cccc(C2CC2)c1 | 28.6 |
| Cc1ccc(/C=C/[C@H](O)C(C)(C)C)cc1 | 12.2 |
| CO[C@H]1CCCC[C@H]1Cc1ccccc1 | 10.3 |
| CC(C)[C@H]1CCC[C@@H](c2ccccc2)O1 | 5.8 |
| OC[C@@H]1CC[C@@H](Cc2ccccc2)CC1 | 2.8 |
| Cc1ccc(CC(=O)CC(C)(C)C)cc1 | 0.0 |

C11H11NO4 (±0.3 kcal/mol):

| isomer | relative enthalpy (kcal/mol) |
| --- | --- |
| O=C(O)C[C@H]1C[C@H]1c1ccc([N+](=O)[O-])cc1 | 0.1 |
| O=C(O)C[C@H]1C[C@@H]1c1ccc([N+](=O)[O-])cc1 | 0.0 |

C6H11NOS (±0.19 kcal/mol):

| isomer | relative enthalpy (kcal/mol) |
| --- | --- |
| C=C[C@H](N)S/C=C/CO | 0.2 |
| C=C[C@H](N)S/C=C\CO | 0.0 |

C12H22N6O3S (±0.3 kcal/mol):

| isomer | relative enthalpy (kcal/mol) |
| --- | --- |
| C[C@H]1CCC[C@H](NN)[C@H]1S[C@]1([C@H](O)c2nnno2)CNOC1 | 3.6 |
| C[C@H]1CCC[C@H](NN)[C@H]1S[C@]1([C@@H](O)c2nnno2)CNOC1 | 2.5 |
| C[C@H]1CCC[C@@H](NN)[C@H]1S[C@]1([C@H](O)c2nnno2)CNOC1 | 0.9 |
| C[C@H]1CCC[C@H](NN)[C@@H]1S[C@]1([C@H](O)c2nnno2)CNOC1 | 0.0 |

C19H27NS (±0.9 kcal/mol):

| isomer | relative enthalpy (kcal/mol) |
| --- | --- |
| CC[C@H]1CC[C@H]2[C@@H](CC[C@H]3C[C@@H](Sc4ccccn4)[C@H]32)C1 | 24.0 |
| c1cc(S[C@]23CCCCC[C@@]24CCC[C@H]4CCC3)ccn1 | 19.1 |
| c1ccc2c(c1)CC[C@H](N[C@@]13CCCCS[C@@H]1CCC3)C2 | 12.5 |
| c1ccc2c(c1)CCC[C@H]2CS[C@H]1CC[C@@H]2CCCN[C@@H]21 | 9.2 |
| c1cc2c(cc1NC[C@H]1CCC[C@H]3CSC[C@@H]31)CCCC2 | 3.1 |
| c1cc(SC[C@H]2CCC[C@H]3CCCC[C@@H]32)c2c(n1)CCC2 | 0.0 |

C13H16OS (±0.7 kcal/mol):

| isomer | relative enthalpy (kcal/mol) |
| --- | --- |
| O=C(CCc1ccccc1)SCC1CC1 | 0.9 |
| Cc1ccc(CC(=O)SCC2CC2)cc1 | 0.0 |

C8H16O3S (±0.5 kcal/mol):

| isomer | relative enthalpy (kcal/mol) |
| --- | --- |
| C=CCCC(OC)(OC)[S@](C)=O | 50.8 |
| C[S@](=O)[C@@H](O)[C@H](O)CC1CCC1 | 32.2 |
| COC(CCC(C)=O)(OC)SC | 15.7 |
| CC(C)(C)[C@H](O)/C=C/S(C)(=O)=O | 15.3 |
| CC[C@H]1CCC[C@H](S(C)(=O)=O)O1 | 4.2 |
| CCCC(=O)O[C@H](C)C[S@@](C)=O | 3.0 |
| COCCC(=O)O[C@H](C)CSC | 2.4 |
| CS(=O)(=O)[C@H]1CCC[C@@H]1CCO | 0.0 |